Relaxed molecules: calculated positions (Å); atoms in no particular order

H1: at (-0.310, -0.968, -1.133)
H2: at (1.518, 0.397, 0.931)
C3: at (-1.097, 0.570, 0.065)
F4: at (-2.034, 0.918, -0.859)
H5: at (0.456, 0.602, -1.350)
H6: at (-0.835, 1.466, 0.627)
H7: at (0.775, -1.190, 1.122)
C8: at (0.071, -0.093, -0.605)
C9: at (1.153, -0.477, 0.393)
H10: at (2.000, -0.930, -0.118)
F11: at (-1.699, -0.293, 0.930)

Bonds of each atom but hydrogen, with their lengths:
C3: F4 1.361, H6 1.090, C8 1.501, F11 1.362
F4: C3 1.361
C8: H1 1.091, C3 1.501, H5 1.089, C9 1.521
C9: H2 1.089, H7 1.088, C8 1.521, H10 1.088
F11: C3 1.362

SMILES: CCC(F)F

Atoms in the order of the SMILES: C9, C8, C3, F11, F4


C1: at (2.277, -0.574, -0.254)
O2: at (1.099, 1.317, -0.338)
H3: at (0.270, -1.445, 1.280)
C4: at (0.067, -0.390, 1.097)
H5: at (2.281, 2.413, -1.637)
C6: at (-1.007, -1.971, -1.353)
H7: at (2.571, -1.577, 0.001)
H8: at (3.860, 0.184, -1.672)
N9: at (-1.252, -0.681, -0.993)
O10: at (-1.030, -2.885, -0.547)
H11: at (-2.824, 1.214, -0.090)
C12: at (1.168, 0.063, 0.205)
H13: at (0.378, -2.279, -2.929)
C14: at (-0.364, 1.813, 2.292)
C15: at (-1.538, 1.988, 1.376)
H16: at (-2.060, 2.937, 1.401)
C17: at (-0.703, -2.192, -2.813)
H18: at (-0.596, 2.236, 3.271)
H19: at (-1.056, -1.378, -3.444)
H20: at (-0.742, -0.152, 3.059)
H21: at (0.968, 0.241, 2.955)
C22: at (2.190, 1.464, -1.143)
C23: at (-1.959, 1.038, 0.540)
H24: at (-1.013, 0.044, -1.648)
H25: at (-1.156, -3.126, -3.128)
C26: at (-1.316, -0.312, 0.411)
C27: at (0.011, 0.344, 2.442)
H28: at (0.481, 2.388, 1.902)
H29: at (-1.951, -1.062, 0.887)
C30: at (2.946, 0.341, -1.129)

Bonds of each atom but hydrogen, with their lengths:
C1: H7 1.076, C12 1.359, C30 1.432
O2: C12 1.368, C22 1.364
C4: H3 1.090, C12 1.488, C26 1.546, C27 1.533
C6: N9 1.362, O10 1.219, C17 1.508
N9: C6 1.362, H24 1.006, C26 1.453
O10: C6 1.219
C12: C1 1.359, O2 1.368, C4 1.488
C14: C15 1.499, H18 1.091, C27 1.524, H28 1.094
C15: C14 1.499, H16 1.083, C23 1.334
C17: C6 1.508, H13 1.091, H19 1.089, H25 1.085
C22: O2 1.364, H5 1.074, C30 1.354
C23: H11 1.084, C15 1.334, C26 1.501
C26: C4 1.546, N9 1.453, C23 1.501, H29 1.092
C27: C4 1.533, C14 1.524, H20 1.093, H21 1.091
C30: C1 1.432, H8 1.075, C22 1.354

Double bonds: C6=O10, C15=C23
Aromatic bonds: C1:C12, C1:C30, O2:C12, O2:C22, C22:C30

SMILES: CC(=O)N[C@@H]1C=CCC[C@@H]1c1ccco1

Atoms in the order of the SMILES: C17, C6, O10, N9, C26, C23, C15, C14, C27, C4, C12, C1, C30, C22, O2


C1: at (1.701, -0.465, 1.962)
O2: at (2.616, -1.505, -1.181)
C3: at (0.449, -0.057, 1.194)
H4: at (-0.350, -0.797, 1.268)
H5: at (2.267, 0.415, 2.270)
O6: at (2.487, -1.226, 1.034)
H7: at (-1.906, -2.567, -2.813)
C8: at (-0.516, 1.118, 3.430)
H9: at (-2.018, 1.672, -3.408)
S10: at (-0.237, 1.544, 1.706)
H11: at (-0.933, 2.004, 3.903)
C12: at (-1.549, -1.577, -2.571)
C13: at (2.099, -0.979, -0.244)
C14: at (-2.086, -0.465, -3.213)
C15: at (-0.605, 0.962, -1.960)
C16: at (0.968, 0.042, -0.241)
C17: at (-1.611, 0.805, -2.907)
C18: at (-0.545, -1.418, -1.624)
H19: at (0.431, 0.861, 3.900)
H20: at (-0.234, 1.952, -1.724)
H21: at (-2.863, -0.590, -3.953)
H22: at (1.453, 1.018, -0.354)
O23: at (0.896, 2.500, 1.676)
H24: at (-1.226, 0.295, 3.489)
H25: at (1.499, -1.104, 2.817)
H26: at (-0.118, -2.289, -1.145)
C27: at (-0.067, -0.146, -1.311)

Bonds of each atom but hydrogen, with their lengths:
C1: C3 1.524, H5 1.091, O6 1.435, H25 1.086
O2: C13 1.192
C3: C1 1.524, H4 1.092, S10 1.815, C16 1.529
O6: C1 1.435, C13 1.358
C8: S10 1.798, H11 1.087, H19 1.088, H24 1.089
S10: C3 1.815, C8 1.798, O23 1.483
C12: H7 1.080, C14 1.392, C18 1.389
C13: O2 1.192, O6 1.358, C16 1.524
C14: C12 1.392, C17 1.390, H21 1.080
C15: C17 1.391, H20 1.083, C27 1.392
C16: C3 1.529, C13 1.524, H22 1.096, C27 1.500
C17: H9 1.081, C14 1.390, C15 1.391
C18: C12 1.389, H26 1.082, C27 1.394
O23: S10 1.483
C27: C15 1.392, C16 1.500, C18 1.394

Double bonds: O2=C13, S10=O23
Aromatic bonds: C12:C14, C12:C18, C14:C17, C15:C17, C15:C27, C18:C27

SMILES: C[S@@](=O)[C@@H]1COC(=O)[C@H]1c1ccccc1

Atoms in the order of the SMILES: C8, S10, O23, C3, C1, O6, C13, O2, C16, C27, C18, C12, C14, C17, C15